**Conformers of C/N=C(\CS(C)(=O)=O)OC(F)(F)F, computed (isolated molecules, atoms numbered as in the SMILES, hydrogens last, machine-learned potential, ±0.1 kcal/mol)**

conformer  shape                                                                       energy above the lowest (kcal/mol)
1          N2-C3-C4-S5 -84°; C3-C4-S5-C6 -58°; N2-C3-O9-C10 4°; C3-O9-C10-F11 -63°     0.00
2          N2-C3-C4-S5 -85°; C3-C4-S5-C6 -175°; N2-C3-O9-C10 6°; C3-O9-C10-F11 59°     2.44
3          N2-C3-C4-S5 -107°; C3-C4-S5-C6 50°; N2-C3-O9-C10 7°; C3-O9-C10-F11 59°      3.45
4          N2-C3-C4-S5 -85°; C3-C4-S5-C6 -63°; N2-C3-O9-C10 -127°; C3-O9-C10-F11 -86°  4.05